# Reaction energies, computed (isolated molecules, 298.15 K, ±1.8 to 4 kJ/mol)

| reaction | type | heat of reaction (kJ/mol) | ΔG (kJ/mol) |
| --- | --- | --- | --- |
| CCCOC(O)Cl + Cl -> CCCOCO + ClCl | reverse of the chlorination of a saturated carbon | 144.6 | 142.2 |
| CCC + COCO -> CCCOCO + C | reverse of the exchange of groups with methane | -23.4 | -16.9 |
| CCCOC=O + [H][H] -> CCCOCO | reverse of the loss of hydrogen from the alcohol | -12.2 | 23.3 |
| CC + CCOCO -> CCCOCO + C | reverse of the exchange of groups with methane | -10.7 | -6.8 |
| CN=C(C)CC(=O)OOC + O -> COOC(=O)CC(C)=O + CN | reverse of the imine formation with methylamine | 5.2 | 0.0 |
| CC(=O)CC(=O)O + CO -> COOC(=O)CC(C)=O + [H][H] | reverse of the reduction of the peroxide with hydrogen | 307.4 | 321.3 |
| CC + COOC(=O)CC=O -> COOC(=O)CC(C)=O + C | reverse of the exchange of groups with methane | -44.5 | -41.2 |
| COOC(=O)CC(C)(O)OC -> COOC(=O)CC(C)=O + CO | reverse of the addition of methanol to the carbonyl group | 51.9 | -7.8 |
| CC(=O)C1COC(OCCl)C1 + Cl -> COC1CC(C(C)=O)CO1 + ClCl | reverse of the chlorination of a saturated carbon | 134.7 | 131.8 |
| COC1CC(C(C)(O)OC)CO1 -> COC1CC(C(C)=O)CO1 + CO | reverse of the addition of methanol to the carbonyl group | 44.5 | -14.0 |
| COC1CC(C(C)(O)O)CO1 -> COC1CC(C(C)=O)CO1 + O | reverse of the hydration of the carbonyl group | 22.8 | -25.9 |
| CN=C(C)C1COC(OC)C1 + O -> COC1CC(C(C)=O)CO1 + CN | reverse of the imine formation with methylamine | 1.3 | -3.0 |
| O=C(O)C(O)c1ccccc1 + O=C(O)CO -> O=C(O)COC(=O)C(O)c1ccccc1 + O | reverse of the hydrolysis of the C(=O)-O bond | -6.2 | 2.3 |
| COC(=O)COC(=O)C(O)c1ccccc1 + O -> O=C(O)COC(=O)C(O)c1ccccc1 + CO | reverse of the esterification with methanol | 23.2 | 16.3 |
| COC(=O)C(O)c1ccccc1 + O=C=O -> O=C(O)COC(=O)C(O)c1ccccc1 | reverse of the loss of carbon dioxide | 34.3 | 81.6 |
| CC(=O)O + COC(=O)C(O)c1ccccc1 -> O=C(O)COC(=O)C(O)c1ccccc1 + C | reverse of the exchange of groups with methane | -3.7 | 10.1 |
| CC(C)C1C=CC(=O)O1 + Cl -> CC(C)C1CC(Cl)C(=O)O1 | reverse of the loss of hydrogen chloride | -35.4 | 9.4 |
| CC(C)C1(Cl)CC(Cl)C(=O)O1 + Cl -> CC(C)C1CC(Cl)C(=O)O1 + ClCl | reverse of the chlorination of a saturated carbon | 131.7 | 127.9 |
| CC + CCC1CC(Cl)C(=O)O1 -> CC(C)C1CC(Cl)C(=O)O1 + C | reverse of the exchange of groups with methane | -18.4 | -13.6 |
| CC(C)C1CC(Cl)(Cl)C(=O)O1 + Cl -> CC(C)C1CC(Cl)C(=O)O1 + ClCl | reverse of the chlorination of a saturated carbon | 105.4 | 102.2 |
| C=CC(CO)CC(C1CC=CCC1)S(C)=O -> C=CC(CO)CC(C=C)S(C)=O + C=CC=C | reverse of the Diels-Alder reaction with 1,3-butadiene | 147.7 | 88.2 |
| C=CC(CC(CC)CO)S(C)=O -> C=CC(CO)CC(C=C)S(C)=O + [H][H] | reverse of the hydrogenation of the C=C bond | 106.7 | 76.9 |
| C=CC(CO)C(Cl)C(C=C)S(C)=O + Cl -> C=CC(CO)CC(C=C)S(C)=O + ClCl | reverse of the chlorination of a saturated carbon | 112.4 | 112.5 |
| C=CC(CC(CO)C1CC=CCC1)S(C)=O -> C=CC(CO)CC(C=C)S(C)=O + C=CC=C | reverse of the Diels-Alder reaction with 1,3-butadiene | 146.9 | 84.3 |